Computed electron affinities of radicals (gas phase, 298.15 K, ±0.02 eV)

| radical | anion | electron affinity (eV) |
| --- | --- | --- |
| [C]#CCC(=O)SCCC | [C-]#CCC(=O)SCCC | 3.268 |
| C#C[CH]C(=O)SCCC | C#C[CH-]C(=O)SCCC | 2.350 |